Computed conformers (isolated molecules, atoms numbered as in the SMILES, hydrogens last, ±0.4 kJ/mol):

CCc1cccc(OCC(=O)O)c1:

conformer: shape, relative energy (kJ/mol)
- 1: C1-C2-C3-C4 -80°; C6-C7-O8-C9 -1°; C7-O8-C9-C10 -179°; O8-C9-C10-O11 -179°; C9-C10-O12-H24 0°, 0.0
- 2: C1-C2-C3-C4 -92°; C6-C7-O8-C9 -1°; C7-O8-C9-C10 -179°; O8-C9-C10-O11 -180°; C9-C10-O12-H24 0°, 0.0
- 3: C1-C2-C3-C4 -86°; C6-C7-O8-C9 -178°; C7-O8-C9-C10 178°; O8-C9-C10-O11 -180°; C9-C10-O12-H24 0°, 0.2
- 4: C1-C2-C3-C4 -89°; C6-C7-O8-C9 2°; C7-O8-C9-C10 -75°; O8-C9-C10-O11 -7°; C9-C10-O12-H24 178°, 0.9
- 5: C1-C2-C3-C4 -94°; C6-C7-O8-C9 177°; C7-O8-C9-C10 76°; O8-C9-C10-O11 6°; C9-C10-O12-H24 -177°, 1.0

CCc1cccc(OCC(C)=O)c1:

- 1: C1-C2-C3-C4 -106°; C6-C7-O8-C9 178°; C7-O8-C9-C10 -70°; O8-C9-C10-C11 -28°, 0.0
- 2: C1-C2-C3-C4 -93°; C6-C7-O8-C9 -180°; C7-O8-C9-C10 -72°; O8-C9-C10-C11 -27°, 0.1
- 3: C1-C2-C3-C4 -88°; C6-C7-O8-C9 -180°; C7-O8-C9-C10 73°; O8-C9-C10-C11 24°, 0.5
- 4: C1-C2-C3-C4 -85°; C6-C7-O8-C9 -1°; C7-O8-C9-C10 73°; O8-C9-C10-C11 24°, 0.8
- 5: C1-C2-C3-C4 79°; C6-C7-O8-C9 -3°; C7-O8-C9-C10 74°; O8-C9-C10-C11 23°, 0.8

CCc1cccc(OCC(C)C)c1:

- 1: C1-C2-C3-C4 -89°; C6-C7-O8-C9 -1°; C7-O8-C9-C10 -179°; O8-C9-C10-C11 -176°, 0.0
- 2: C1-C2-C3-C4 -95°; C6-C7-O8-C9 179°; C7-O8-C9-C10 -179°; O8-C9-C10-C11 -176°, 0.1
- 3: C1-C2-C3-C4 -100°; C6-C7-O8-C9 -180°; C7-O8-C9-C10 -179°; O8-C9-C10-C11 -175°, 0.1
- 4: C1-C2-C3-C4 -90°; C6-C7-O8-C9 -1°; C7-O8-C9-C10 -180°; O8-C9-C10-C11 -63°, 1.3

CCc1cccc(OCC=O)c1:

- 1: C1-C2-C3-C4 92°; C6-C7-O8-C9 -180°; C7-O8-C9-C10 71°; O8-C9-C10-O11 -165°, 0.0
- 2: C1-C2-C3-C4 86°; C6-C7-O8-C9 1°; C7-O8-C9-C10 -72°; O8-C9-C10-O11 166°, 0.4
- 3: C1-C2-C3-C4 -90°; C6-C7-O8-C9 1°; C7-O8-C9-C10 -72°; O8-C9-C10-O11 165°, 0.4
- 4: C1-C2-C3-C4 -92°; C6-C7-O8-C9 1°; C7-O8-C9-C10 179°; O8-C9-C10-O11 -179°, 0.6
- 5: C1-C2-C3-C4 -90°; C6-C7-O8-C9 -179°; C7-O8-C9-C10 179°; O8-C9-C10-O11 179°, 0.8

CCc1cccc(OCCO)c1:

- 1: C1-C2-C3-C4 -87°; C6-C7-O8-C9 2°; C7-O8-C9-C10 177°; O8-C9-C10-O11 -63°; C9-C10-O11-H25 54°, 0.0
- 2: C1-C2-C3-C4 79°; C6-C7-O8-C9 4°; C7-O8-C9-C10 174°; O8-C9-C10-O11 -63°; C9-C10-O11-H25 55°, 0.1
- 3: C1-C2-C3-C4 -94°; C6-C7-O8-C9 -179°; C7-O8-C9-C10 177°; O8-C9-C10-O11 -63°; C9-C10-O11-H25 55°, 0.2
- 4: C1-C2-C3-C4 173°; C6-C7-O8-C9 -3°; C7-O8-C9-C10 -177°; O8-C9-C10-O11 62°; C9-C10-O11-H25 -53°, 2.8

CCc1cccc(OCN)c1:

- 1: C1-C2-C3-C4 -89°; C6-C7-O8-C9 0°; C7-O8-C9-N10 179°; O8-C9-N10-H22 60°, 0.0
- 2: C1-C2-C3-C4 -91°; C6-C7-O8-C9 -7°; C7-O8-C9-N10 -72°; O8-C9-N10-H22 -58°, 0.2
- 3: C1-C2-C3-C4 86°; C6-C7-O8-C9 -7°; C7-O8-C9-N10 -73°; O8-C9-N10-H22 62°, 0.2
- 4: C1-C2-C3-C4 -90°; C6-C7-O8-C9 180°; C7-O8-C9-N10 -180°; O8-C9-N10-H22 -60°, 0.2
- 5: C1-C2-C3-C4 94°; C6-C7-O8-C9 175°; C7-O8-C9-N10 -74°; O8-C9-N10-H22 -59°, 0.5